## Acidities of C#CC(N)C(=O)NCS (calculated, gas phase, 298.15 K, from a machine-learned potential, ±0.02 eV)

| ion formed | atom | deprotonation enthalpy (eV) |
| --- | --- | --- |
| C#CC(N)C(=O)NC[S-] | S | 14.790 |
| C#CC(N)C(=O)[N-]CS | N | 14.978 |
| C#C[C-](N)C(=O)NCS | C | 15.136 |
| [C-]#CC(N)C(=O)NCS | C | 15.672 |